Reaction enthalpies from bond strengths (calculated, gas phase, 298.15 K, bond dissociation enthalpies in kJ/mol, ±2 kJ/mol):

C=CCCCC(N)=O + water (O) -> C=CCCCC(=O)O + ammonia (N)
Broken: C-N in C=CCCCC(N)=O 413.3, O-H in water (O) 496.4
Formed: C-O in C=CCCCC(=O)O 458.1, N-H in ammonia (N) 448.6
ΔH = 909.7 - 906.7 = 3.0 kJ/mol

CCCCCCN(C)C + bromine (BrBr) -> CN(C)CCCBr + CCCBr
Broken: C-C in CCCCCCN(C)C 370.8, Br-Br in bromine (BrBr) 192.5
Formed: C-Br in CN(C)CCCBr 301.2, C-Br in CCCBr 298.8
ΔH = 563.3 - 600.0 = -36.7 kJ/mol